Bond lengths and angles of O=C[C@H]([SiH3])/C=C/c1ccc(Cl)cc1, calculated (gas phase, atoms numbered as in the SMILES, hydrogens last)

{"bond": "O1=C2", "length_angstrom": 1.208}
{"bond": "C2-C3", "length_angstrom": 1.498}
{"bond": "C3-Si4", "length_angstrom": 1.903}
{"bond": "C3-C5", "length_angstrom": 1.494}
{"bond": "C5=C6", "length_angstrom": 1.339}
{"bond": "C6-C7", "length_angstrom": 1.466}
{"bond": "C7:C8", "length_angstrom": 1.400}
{"bond": "C8:C9", "length_angstrom": 1.386}
{"bond": "C9:C10", "length_angstrom": 1.391}
{"bond": "C10-Cl11", "length_angstrom": 1.731}
{"bond": "C10:C12", "length_angstrom": 1.386}
{"bond": "C12:C13", "length_angstrom": 1.389}
{"bond": "C13:C7", "length_angstrom": 1.397}

{"angle": "O1-C2-C3", "value_degrees": 124.5}
{"angle": "C2-C3-Si4", "value_degrees": 107.9}
{"angle": "C2-C3-C5", "value_degrees": 114.0}
{"angle": "Si4-C3-C5", "value_degrees": 108.2}
{"angle": "C3-C5-C6", "value_degrees": 123.6}
{"angle": "C5-C6-C7", "value_degrees": 126.1}
{"angle": "C6-C7-C8", "value_degrees": 122.9}
{"angle": "C6-C7-C13", "value_degrees": 118.9}
{"angle": "C8-C7-C13", "value_degrees": 118.2}
{"angle": "C7-C8-C9", "value_degrees": 121.0}
{"angle": "C8-C9-C10", "value_degrees": 119.4}
{"angle": "C9-C10-Cl11", "value_degrees": 119.5}
{"angle": "C9-C10-C12", "value_degrees": 120.9}
{"angle": "Cl11-C10-C12", "value_degrees": 119.6}